Calculated isomers of C13H13NO3 (isolated molecules, 298.15 K, from a machine-learned potential, ±0.3 kcal/mol):

isomer	enthalpy above the lowest of these (kcal/mol)
COc1ccc(C/C(=N/O)c2ccco2)cc1	0.0
COc1ccc(C/C(=N\O)c2ccco2)cc1	1.0